Distorted molecules, computed positions (Å), relaxed positions (Å), forces (meV/Å, ±9) and work on the way back, half of force times distance (meV). Atoms in the order of the SMILES, hydrogens last

CC(C)CC(=O)/N=C\C1CCC1:

29
positions, relaxed positions, forces, work
C -1.698 0.976 -1.545 -1.739 1.000 -1.520 -2020 815 211 54
C -1.058 0.106 -2.569 -1.031 0.132 -2.553 2281 441 553 41
C -2.029 -0.592 -3.431 -2.042 -0.580 -3.443 -1290 60 -1028 15
C -0.130 -0.916 -1.885 -0.123 -0.889 -1.880 524 1133 271 18
C 1.120 -0.284 -1.179 1.061 -0.282 -1.167 -2416 -274 -265 69
O 1.457 0.864 -1.354 1.459 0.846 -1.351 534 -231 54 3
N 1.723 -1.200 -0.336 1.749 -1.190 -0.345 942 -8 719 9
C 1.720 -1.092 0.940 1.705 -1.073 0.920 -971 1480 -950 31
C 0.962 -0.016 1.735 0.954 -0.059 1.709 566 -1889 -2349 69
C 0.365 -0.439 3.028 0.347 -0.485 3.068 -2472 -3951 1973 153
C 0.767 0.861 3.615 0.772 0.884 3.639 -73 1514 3566 60
C 1.764 0.960 2.527 1.798 0.984 2.491 2651 2865 -1421 105
H -2.300 0.375 -0.856 -2.348 0.380 -0.857 -66 -29 -18 2
H -1.013 1.534 -0.949 -1.026 1.559 -0.917 723 297 288 4
H -2.401 1.733 -1.990 -2.402 1.716 -2.006 620 -743 218 4
H -0.385 0.761 -3.145 -0.403 0.776 -3.171 -280 -261 -194 3
H -2.699 0.143 -3.926 -2.690 0.138 -3.944 385 -420 154 1
H -1.516 -1.166 -4.211 -1.546 -1.180 -4.207 -288 -60 198 5
H -2.689 -1.233 -2.831 -2.676 -1.243 -2.852 246 -100 -213 4
H -0.700 -1.490 -1.158 -0.685 -1.496 -1.163 69 -178 206 1
H 0.254 -1.600 -2.615 0.283 -1.593 -2.610 207 -552 -408 0
H 2.319 -1.796 1.479 2.299 -1.781 1.500 182 -449 498 0
H 0.234 0.477 1.092 0.215 0.452 1.092 79 55 -16 -1
H -0.739 -0.771 3.085 -0.705 -0.757 3.088 1571 659 -269 31
H 0.925 -1.325 3.511 0.934 -1.292 3.509 -517 1343 -793 21
H -0.012 1.613 3.534 -0.021 1.620 3.521 -127 52 -145 2
H 1.133 0.910 4.702 1.142 0.918 4.660 -476 -211 -1554 30
H 2.753 0.611 2.813 2.759 0.557 2.783 -6 -542 111 13
H 2.001 1.940 2.018 1.964 1.942 2.007 -572 -813 601 6

Sum of the work: 751 meV. Energy above the relaxed shape: 754 meV

CC(=O)Oc1ccc(F)s1:

15
positions, relaxed positions, forces, work
C -0.572 -2.419 1.762 -0.666 -2.493 1.729 -4353 -1601 -2215 300
C -0.101 -1.118 1.230 -0.005 -1.236 1.254 2947 -2136 2866 302
O 0.840 -0.578 1.734 0.914 -0.676 1.774 1114 1031 1142 14
O -0.632 -0.747 0.156 -0.613 -0.812 0.108 -2006 2032 -4706 28
C -0.145 0.413 -0.598 -0.188 0.323 -0.539 -6726 -6973 116 462
C 0.684 1.272 -0.243 0.803 1.220 -0.296 7703 4123 2358 289
C 0.861 2.253 -1.257 0.837 2.250 -1.295 -1431 2571 -3885 87
C -0.123 2.078 -2.282 -0.123 2.070 -2.226 3221 -6439 10043 307
F -0.397 2.764 -3.182 -0.372 2.837 -3.283 -2016 6654 -8620 653
S -1.171 0.628 -2.021 -1.109 0.678 -1.964 1935 1002 1035 115
H -0.185 -2.817 2.664 -0.192 -2.816 2.649 822 185 540 -7
H -1.700 -2.324 1.889 -1.726 -2.314 1.892 1057 195 417 -12
H -0.696 -3.241 0.961 -0.573 -3.264 0.968 1070 1252 951 55
H 1.515 1.134 0.534 1.475 1.164 0.539 -2030 244 -978 42
H 1.565 3.176 -1.416 1.537 3.068 -1.309 -1309 -2139 938 184

Sum of the work: 2817 meV. Energy above the relaxed shape: 2668 meV

COCC(=N)c1ccc(C)cc1:

25
positions, relaxed positions, forces, work
C -4.280 1.519 -0.521 -4.331 1.412 -0.501 -3514 -1662 652 185
O -3.296 0.966 -1.232 -3.216 0.929 -1.216 5100 -1178 163 227
C -2.123 0.645 -0.350 -2.127 0.682 -0.369 -2331 -3382 -5507 -6
C -0.941 0.203 -1.267 -0.971 0.149 -1.183 109 -1662 7391 354
N -1.046 -0.061 -2.438 -1.039 -0.031 -2.442 -1384 517 -5276 13
C 0.246 -0.290 -0.393 0.282 -0.170 -0.455 361 1437 -2304 164
C 0.301 0.004 0.969 0.404 0.012 0.921 10404 -7467 -9051 723
C 1.474 -0.308 1.561 1.595 -0.295 1.575 5780 -1568 2545 357
C 2.764 -0.815 0.841 2.689 -0.790 0.873 -6672 1495 -155 266
C 3.889 -1.125 1.641 3.977 -1.125 1.570 5911 -2450 -6412 488
C 2.602 -0.952 -0.599 2.560 -0.971 -0.507 5064 -1487 5465 159
C 1.433 -0.721 -1.086 1.381 -0.667 -1.163 -5680 1020 -5462 386
H -5.086 1.632 -1.343 -5.128 1.578 -1.219 596 170 2074 111
H -4.049 2.412 0.011 -4.097 2.355 0.004 268 1171 9 -40
H -4.529 0.754 0.317 -4.663 0.686 0.246 -603 1168 -1143 41
H -1.803 1.382 0.167 -1.822 1.604 0.144 1750 6195 2962 637
H -2.414 0.009 0.462 -2.400 -0.048 0.404 -335 -1543 -193 47
H -1.968 0.342 -2.745 -1.966 0.238 -2.767 906 -797 -28 43
H -0.285 0.435 1.427 -0.422 0.396 1.503 -10935 7207 7916 909
H 1.623 -0.210 2.751 1.670 -0.147 2.644 -459 -46 -2856 141
H 4.013 -0.864 2.549 3.914 -0.915 2.635 -695 1679 6619 276
H 4.806 -0.438 1.239 4.803 -0.545 1.158 -1625 -1642 266 80
H 4.357 -2.226 1.571 4.223 -2.179 1.446 -1305 2197 -168 150
H 3.453 -1.408 -1.107 3.401 -1.354 -1.072 -318 500 -390 15
H 1.370 -0.801 -2.284 1.283 -0.805 -2.230 -395 130 2884 95

Sum of the work: 5822 meV. Energy above the relaxed shape: 5693 meV

O=C(O)[C@H](CB(O)O)Cc1ccccc1:

28
positions, relaxed positions, forces, work
O -1.469 -3.151 1.096 -1.480 -3.158 1.114 -3059 -2986 2243 47
C -0.616 -2.799 0.384 -0.622 -2.682 0.403 1274 6981 -181 403
O 0.170 -3.481 -0.355 0.139 -3.452 -0.387 1112 -1432 -1388 -16
C -0.400 -1.226 0.334 -0.337 -1.208 0.279 2105 -868 -2881 138
C -1.379 -0.539 -0.756 -1.363 -0.578 -0.680 -175 -82 4488 171
B -2.917 -0.463 -0.150 -2.867 -0.472 -0.186 2738 314 -2527 113
O -3.692 0.379 -0.861 -3.649 0.438 -0.838 1612 449 -688 40
O -3.414 -1.231 0.796 -3.421 -1.192 0.821 -2597 1377 106 37
C 1.133 -0.895 -0.128 1.112 -0.929 -0.145 -1332 -4956 -1719 113
C 1.417 0.469 -0.062 1.457 0.530 -0.033 680 4417 -338 143
C 1.467 1.282 -1.195 1.560 1.337 -1.164 1676 3515 3170 224
C 1.843 2.702 -1.050 1.855 2.692 -1.050 -1194 -2318 419 4
C 1.993 3.269 0.200 2.050 3.259 0.204 986 1024 2016 27
C 1.949 2.482 1.422 1.953 2.464 1.341 -2133 -3643 -10904 470
C 1.616 1.133 1.147 1.659 1.111 1.220 438 -445 5120 201
H -0.175 -4.368 -0.301 -0.163 -4.360 -0.254 128 -1071 -146 -7
H -0.464 -0.869 1.356 -0.496 -0.798 1.279 -526 168 -9 15
H -1.345 -1.117 -1.629 -1.333 -1.108 -1.638 119 -666 -1417 4
H -0.936 0.452 -0.890 -1.031 0.438 -0.905 -458 -112 -370 25
H -4.525 0.343 -0.485 -4.548 0.423 -0.501 -2908 194 839 34
H -2.853 -1.847 1.173 -2.841 -1.882 1.171 1884 -1995 1142 45
H 1.323 -1.270 -1.259 1.256 -1.270 -1.171 -666 605 2574 136
H 1.793 -1.515 0.516 1.790 -1.511 0.483 -219 441 -351 7
H 1.435 0.901 -2.130 1.409 0.900 -2.144 -381 -1250 -2794 25
H 1.930 3.319 -1.918 1.930 3.303 -1.939 20 141 -401 3
H 2.265 4.361 0.321 2.281 4.311 0.295 -397 -1360 -450 37
H 2.108 2.854 2.268 2.109 2.895 2.319 1170 2761 6902 233
H 1.550 0.523 2.173 1.591 0.496 2.109 100 798 -2450 70

Sum of the work: 2743 meV. Energy above the relaxed shape: 2733 meV